## Isomers, calculated (isolated molecules, 298.15 K)

### C10H17NO (±0.9 kJ/mol)

isomer: relative enthalpy (kJ/mol)
C#C[C@@H](CO)[C@@H]1CCCCNC1: 3
C#C[C@@H](CO)[C@H]1CCCCNC1: 0

### C9H11NO (±2 kJ/mol)

NC[C@@H](C=O)c1ccccc1: 101
CC(=O)[C@@H](N)c1ccccc1: 71
Cc1cccc(C(=O)CN)c1: 66
CC(=O)NCc1ccccc1: 22
CCNC(=O)c1ccccc1: 21
C[C@@H](C(N)=O)c1ccccc1: 0

### C12H12BNO4 (±1.2 kJ/mol)

O=[N+]([O-])c1ccc(/C=C/C=C\C=C/B(O)O)cc1: 14
O=[N+]([O-])c1ccc(/C=C/C=C\C=C\B(O)O)cc1: 6
O=[N+]([O-])c1ccc(/C=C/C=C/C=C\B(O)O)cc1: 5
O=[N+]([O-])c1ccc(/C=C/C=C/C=C/B(O)O)cc1: 0

### C13H19NOS2 (±1.1 kJ/mol)

CCc1ccnc(O)c1CS[C@@H]1CC[C@@H]1SC: 2
CCc1ccnc(O)c1CS[C@@H]1CC[C@H]1SC: 0

### C14H20N4O2S (±1.3 kJ/mol)

C=C[C@@H]1c2nc(N)n(CNC=O)c2[C@H](C(=O)CCC)[C@H]1S: 14
C=C[C@@H]1c2nc(N)n(CNC=O)c2[C@@H](C(=O)CCC)[C@@H]1S: 12
C=C[C@@H]1c2nc(N)n(CNC=O)c2[C@H](C(=O)CCC)[C@@H]1S: 8
C=C[C@@H]1c2nc(N)n(CNC=O)c2[C@@H](C(=O)CCC)[C@H]1S: 0

### C7H9BS (±1.7 kJ/mol)

C=CBCc1cccs1: 27
C=CCBc1cccs1: 0